Calculated heats of reaction (gas phase, 298.15 K, ±0.03 eV)

{"reaction": "CC(=O)OC(CO)C[Si](C)(C)C + O (water) → CC(=O)O (acetic acid) + C[Si](C)(C)CC(O)CO", "type": "hydrolysis of the C(=O)-O bond", "heat_of_reaction_ev": 0.119, "gibbs_energy_of_reaction_ev": 0.034, "log10_k": -0.6}
{"reaction": "NC(=O)CCc1cccc(S)c1 + ClCl (chlorine) → NC(=O)CCc1cccc(S)c1Cl + Cl (hydrogen chloride)", "type": "chlorination of the aromatic ring", "heat_of_reaction_ev": -1.280, "gibbs_energy_of_reaction_ev": -1.254, "log10_k": 21.2}
{"reaction": "C#CCC(CO)C(=O)NCC(C)=O + O (water) → C#CCC(CO)C(=O)NCC(C)(O)O", "type": "hydration of the carbonyl group", "heat_of_reaction_ev": -0.178, "gibbs_energy_of_reaction_ev": 0.341, "log10_k": -5.8}